## Geometry, calculated (isolated molecules, Å, at the energy minimum)

### CC#CCC(OC)(OC)C(=O)OC, C9H14O4

Rotational constants (GHz): 0.949, 0.634, 0.487

27
CC#CCC(OC)(OC)C(=O)OC C9H14O4
H 4.3807 0.9752 1.9319
H 0.4441 1.9328 -1.2703
H 0.9914 -2.9684 -1.0725
O 0.0347 -1.2949 -0.4995
C 3.3310 0.9734 2.2198
H -3.2875 0.5912 1.8233
C -2.3371 0.2676 2.2399
C -2.2396 -0.6898 -2.0860
O -1.5036 -0.2803 1.2106
H 0.6682 -1.8390 -2.4052
C -1.2240 0.5763 0.2337
H 3.1449 1.8539 2.8317
O -1.6370 1.7061 0.1795
H 1.9686 -1.4979 -1.2309
C 0.9723 -1.9223 -1.3614
H -2.6000 -0.6933 -3.1094
H -2.9731 -0.1865 -1.4519
O -1.0097 0.0203 -2.0985
H -2.0994 -1.7130 -1.7384
H -2.4806 -0.5354 2.9529
H 1.3877 0.6335 -1.9844
C 0.8613 0.9453 -1.0829
C 1.7569 0.9713 0.0686
C -0.3223 -0.0042 -0.8759
C 2.4702 0.9710 1.0408
H 3.1472 0.0900 2.8286
H -1.8453 1.1173 2.7058

### CCC(CC(=O)OC)(OC)OC, C8H16O4

Rotational constants (GHz): 1.410, 0.689, 0.530

28
CCC(CC(=O)OC)(OC)OC C8H16O4
C -0.1229 -0.6430 1.8355
C -0.7177 0.7426 3.6181
C 0.7444 -0.7902 0.6170
O 0.1067 0.5218 2.4683
H -0.3899 1.6884 4.0341
C 1.1025 2.1065 -0.4356
C -0.1585 1.2728 -0.6001
O 1.0165 -0.5923 -1.6592
H 1.3442 -0.7200 -3.6388
H 0.7777 0.8766 -3.1182
H 0.9417 -1.8472 0.4612
O -1.1759 -0.7864 -0.8998
H 1.6907 -0.2779 0.7659
H -2.1759 -2.4478 -1.4434
H -1.7640 0.7910 3.3268
H 0.8687 3.1656 -0.5291
H -0.6846 1.5424 -1.5158
H 1.8437 1.8537 -1.1927
C 0.0902 -0.2304 -0.6541
C -1.2236 -2.2052 -0.9810
H -1.1808 -2.6557 0.0100
O -0.9302 -1.4515 2.2169
H -0.5869 -0.0619 4.3366
H -0.3644 -0.4829 -3.2082
H -0.4132 -2.5886 -1.6017
H -0.8526 1.4636 0.2173
C 0.6617 -0.1992 -2.9737
H 1.5526 1.9553 0.5439

### CCC(CN)(OC)OC, C6H15NO2

Rotational constants (GHz): 1.722, 1.671, 1.072

24
CCC(CN)(OC)OC C6H15NO2
H 1.5794 1.3632 -0.0587
C 1.3430 0.4125 0.4139
H -1.1787 1.0750 1.3747
C -1.1245 1.0114 0.2895
H 1.2561 -2.2447 0.9238
H 1.0993 -0.3687 2.4245
C -1.0587 -0.5297 -2.1752
C 0.3588 -2.3174 0.3072
H 0.6525 -2.4202 -0.7380
N -0.7919 2.3211 -0.2549
H -1.5517 2.9697 -0.1060
H 2.4806 0.7099 2.2203
O 0.1024 -0.1134 -1.4779
H -0.2097 -3.1913 0.6121
H -0.7311 -0.8109 -3.1719
H 0.8555 1.3722 2.2939
C 1.4471 0.5355 1.9259
H -1.7927 0.2753 -2.2599
H -2.0806 0.6043 -0.0536
H 2.0570 -0.3176 0.0325
H -1.5280 -1.3858 -1.6906
C -0.0399 0.0047 -0.0715
H -0.6481 2.2486 -1.2541
O -0.4959 -1.2035 0.4940

### CCC(CSC)(OC)OC, C7H16O2S

Rotational constants (GHz): 1.335, 0.863, 0.749

26
CCC(CSC)(OC)OC C7H16O2S
O -1.2520 -1.1537 -0.3215
C -2.4307 -0.5011 -0.7620
C -0.5366 0.7341 1.0136
H 1.4425 -2.6634 1.9793
H 1.0611 -2.0227 -0.3422
H -1.0332 0.2301 1.8411
H -1.2395 1.4410 0.5746
H 1.8827 -0.6835 0.4630
O 0.2165 0.4348 -1.1743
S 0.8210 1.6721 1.7429
C 0.6821 -1.9141 1.7670
C 1.0869 2.9279 0.4790
H -2.9742 -0.0462 0.0677
C 0.9553 -1.2538 0.4229
C -0.1512 -0.3120 -0.0321
H -0.2889 -2.4060 1.7655
H 1.8528 3.5956 0.8668
H -3.0548 -1.2687 -1.2103
H 0.7040 -1.1885 2.5792
H -2.2058 0.2624 -1.5072
H -0.0407 -1.1632 -2.4779
H 1.4195 2.4803 -0.4517
C 0.6372 -0.3296 -2.2921
H 1.6503 -0.7112 -2.1587
H 0.6224 0.3441 -3.1443
H 0.1735 3.4954 0.3119

### CCC(Cc1ccccc1)(OC)OC, C12H18O2

Rotational constants (GHz): 1.298, 0.448, 0.382

32
CCC(Cc1ccccc1)(OC)OC C12H18O2
C -3.7427 0.2013 -1.5647
C 1.0242 2.3610 0.2837
H 0.9291 1.2186 2.1186
H 0.7722 3.2875 0.7970
O 0.5477 -1.1330 1.4518
H -4.0489 -1.1566 0.0687
C -3.3202 -0.6500 -0.5488
H 0.5469 2.3880 -0.6950
H 3.1824 1.0017 1.8203
C -1.0031 -0.2084 -1.1015
C 1.0013 -0.1737 0.5154
H 0.1993 -2.8946 0.3939
H -4.7973 0.3581 -1.7409
H 2.1025 2.3381 0.1302
H 1.0278 0.2386 -1.5647
H 0.7347 -3.0373 2.0770
C -1.4411 0.6456 -2.1140
H -1.6507 -1.5041 0.4848
C -2.7970 0.8499 -2.3488
H 4.1700 -0.3811 1.3163
H -0.5297 1.1444 1.1628
C 0.5576 1.1622 1.0953
H -3.1112 1.5150 -3.1411
C -1.9645 -0.8553 -0.3198
H 0.7557 -1.4380 -1.1841
C 0.8668 -2.4807 1.1534
O 2.4047 -0.2616 0.3586
H 2.7630 -0.6348 2.3724
H 1.8975 -2.5797 0.8132
C 3.1589 -0.0530 1.5394
C 0.4737 -0.4229 -0.9004
H -0.7095 1.1546 -2.7289